Calculated effects of one substituent (isolated molecules, 298.15 K, ±0.02 eV)

Addition of methanol to the carbonyl group with CO:

substituent	molecule	product	reaction enthalpy (eV)
nitro	CCCC(=O)C[N+](=O)[O-]	CCCC(O)(C[N+](=O)[O-])OC	-0.532
amino	CCCC(=O)CN	CCCC(O)(CN)OC	-0.473
cyano	CCCC(=O)CC#N	CCCC(O)(CC#N)OC	-0.472
bromo	CCCC(=O)CBr	CCCC(O)(CBr)OC	-0.469
carbamoyl	CCCC(=O)CC(N)=O	CCCC(O)(CC(N)=O)OC	-0.465
chloro	CCCC(=O)CCl	CCCC(O)(CCl)OC	-0.443
ethynyl	C#CCC(=O)CCC	C#CCC(O)(CCC)OC	-0.443
vinyl	C=CCC(=O)CCC	C=CCC(O)(CCC)OC	-0.439
methoxycarbonyl	CCCC(=O)CC(=O)OC	CCCC(O)(CC(=O)OC)OC	-0.420
carboxy	CCCC(=O)CC(=O)O	CCCC(O)(CC(=O)O)OC	-0.390
fluoro	CCCC(=O)CF	CCCC(O)(CF)OC	-0.389
methylthio	CCCC(=O)CSC	CCCC(O)(CSC)OC	-0.388
trifluoromethyl	CCCC(=O)CC(F)(F)F	CCCC(O)(CC(F)(F)F)OC	-0.386
methoxy	CCCC(=O)COC	CCCC(O)(COC)OC	-0.377
aminomethyl	CCCC(=O)CCN	CCCC(O)(CCN)OC	-0.331
ethyl	CCCC(=O)CCC	CCCC(O)(CCC)OC	-0.328
hydroxymethyl	CCCC(=O)CCO	CCCC(O)(CCO)OC	-0.292
isopropyl	CCCC(=O)CC(C)C	CCCC(O)(CC(C)C)OC	-0.275
tert-butyl	CCCC(=O)CC(C)(C)C	CCCC(O)(CC(C)(C)C)OC	-0.218
trimethylsilyl	CCCC(=O)C[Si](C)(C)C	CCCC(O)(C[Si](C)(C)C)OC	-0.196

Bond dissociation enthalpy:

substituent	molecule	product	bond dissociation enthalpy (eV)
4-pyridyl	ClC1C=C(c2ccncc2)C1	Cl[C]1C=C(c2ccncc2)C1 + [H]	3.695
trifluoromethyl	FC(F)(F)C1=CC(Cl)C1	FC(F)(F)C1=C[C](Cl)C1 + [H]	3.892
H	ClC1C=CC1	Cl[C]1C=CC1 + [H]	3.906
mercapto	SC1=CC(Cl)C1	SC1=C[C](Cl)C1 + [H]	3.926
allyl	C=CCC1=CC(Cl)C1	C=CCC1=C[C](Cl)C1 + [H]	3.957
propargyl	C#CCC1=CC(Cl)C1	C#CCC1=C[C](Cl)C1 + [H]	3.970

Oxime formation with NO:

substituent	molecule	product	reaction enthalpy (eV)
difluoromethyl	O=C(C[N+](=O)[O-])C(F)F	O=[N+]([O-])CC(=NO)C(F)F + O	-0.712
ethynyl	C#CC(=O)C[N+](=O)[O-]	C#CC(C[N+](=O)[O-])=NO + O	-0.680
H	O=CC[N+](=O)[O-]	O=[N+]([O-])CC=NO + O	-0.645
cyanomethyl	N#CCC(=O)C[N+](=O)[O-]	N#CCC(C[N+](=O)[O-])=NO + O	-0.645
propargyl	C#CCC(=O)C[N+](=O)[O-]	C#CCC(C[N+](=O)[O-])=NO + O	-0.603
benzyl	O=C(Cc1ccccc1)C[N+](=O)[O-]	O=[N+]([O-])CC(Cc1ccccc1)=NO + O	-0.548